Conformers of OCC[C@H]1CC[C@@H]1c1ccc(F)cc1, calculated (isolated molecules, atoms numbered as in the SMILES, hydrogens last, machine-learned potential, ±0.1 kcal/mol)

{"conformer": "1", "shape": "H15-O1-C2-C3 -74°; O1-C2-C3-C4 70°; C2-C3-C4-C5 -179°; C6-C7-C8-C9 123°", "energy_above_the_lowest_kcal_per_mol": 0.00}
{"conformer": "2", "shape": "H15-O1-C2-C3 -180°; O1-C2-C3-C4 -180°; C2-C3-C4-C5 -174°; C6-C7-C8-C9 -54°", "energy_above_the_lowest_kcal_per_mol": 1.14}
{"conformer": "3", "shape": "H15-O1-C2-C3 -178°; O1-C2-C3-C4 63°; C2-C3-C4-C5 69°; C6-C7-C8-C9 -55°", "energy_above_the_lowest_kcal_per_mol": 1.16}
{"conformer": "4", "shape": "H15-O1-C2-C3 65°; O1-C2-C3-C4 61°; C2-C3-C4-C5 71°; C6-C7-C8-C9 128°", "energy_above_the_lowest_kcal_per_mol": 1.17}
{"conformer": "5", "shape": "H15-O1-C2-C3 61°; O1-C2-C3-C4 178°; C2-C3-C4-C5 -173°; C6-C7-C8-C9 128°", "energy_above_the_lowest_kcal_per_mol": 1.35}